Proton affinities, computed (isolated molecules, 298.15 K, ±0.02 eV):

c1cc2c(nn1)CCCO2

| ion formed | atom | proton affinity (eV) |
| --- | --- | --- |
| c1cc2c(n[nH+]1)CCCO2 | N | 10.014 |
| c1cc2c([nH+]n1)CCCO2 | N | 9.826 |
| c1cc2c(nn1)CCC[OH+]2 | O | 7.632 |

c1cc2c(nn1)CCN2

| ion formed | atom | proton affinity (eV) |
| --- | --- | --- |
| c1cc2c(n[nH+]1)CCN2 | N | 10.312 |
| c1cc2c([nH+]n1)CCN2 | N | 9.952 |
| c1cc2c(nn1)CC[NH2+]2 | N | 8.798 |

c1cc2c(nn1)NC2

| ion formed | atom | proton affinity (eV) |
| --- | --- | --- |
| c1cc2c(n[nH+]1)NC2 | N | 9.890 |
| c1cc2c([nH+]n1)NC2 | N | 9.821 |
| c1cc2c(nn1)[NH2+]C2 | N | 8.940 |

c1cc2c(nn1)NCC2

| ion formed | atom | proton affinity (eV) |
| --- | --- | --- |
| c1cc2c(n[nH+]1)NCC2 | N | 10.075 |
| c1cc2c([nH+]n1)NCC2 | N | 10.040 |
| c1cc2c(nn1)[NH2+]CC2 | N | 9.044 |

c1cc2c(nn1)NCO2

| ion formed | atom | proton affinity (eV) |
| --- | --- | --- |
| c1cc2c(n[nH+]1)NCO2 | N | 10.041 |
| c1cc2c([nH+]n1)NCO2 | N | 9.792 |
| c1cc2c(nn1)[NH2+]CO2 | N | 8.593 |
| c1cc2c(nn1)NC[OH+]2 | O | 7.285 |

c1cc2c(o1)COCO2

| ion formed | atom | proton affinity (eV) |
| --- | --- | --- |
| c1cc2c(o1)C[OH+]CO2 | O | 8.061 |
| c1cc2c(o1)COC[OH+]2 | O | 8.030 |